Bonds broken and formed (computed, gas phase, 298.15 K, bond dissociation enthalpies in kJ/mol, ±2 kJ/mol):

O=C1CCC1C1CCC1 + chlorine (ClCl) -> O=C1CCC1Cl + chlorocyclobutane (ClC1CCC1): ΔH -87.8 kJ/mol
  broken: C-C in O=C1CCC1C1CCC1 353.4, Cl-Cl in chlorine (ClCl) 242.0
  formed: C-Cl in O=C1CCC1Cl 318.2, C-Cl in chlorocyclobutane (ClC1CCC1) 365.0

O=C1CCC1Cl + chloromethane (CCl) -> CC1CCC1=O + chlorine (ClCl): ΔH 75.7 kJ/mol
  broken: C-Cl in O=C1CCC1Cl 318.2, C-Cl in chloromethane (CCl) 349.7
  formed: C-C in CC1CCC1=O 350.2, Cl-Cl in chlorine (ClCl) 242.0

O=C1CCC1OC(F)(F)F + water (O) -> O=C1CCC1O + OC(F)(F)F: ΔH 2.8 kJ/mol
  broken: C-O in O=C1CCC1OC(F)(F)F 374.7, O-H in water (O) 496.4
  formed: C-O in O=C1CCC1O 368.2, O-H in OC(F)(F)F 500.1

O=C1CCC1Oc1ccccc1 + chloromethane (CCl) -> methane (C) + O=C1CCC1Oc1ccccc1Cl: ΔH -11.7 kJ/mol
  broken: H-C in O=C1CCC1Oc1ccccc1 472.9, C-Cl in chloromethane (CCl) 349.7
  formed: H-C in methane (C) 438.0, C-Cl in O=C1CCC1Oc1ccccc1Cl 396.3

O=C1CCC1c1ccc(C(F)(F)F)cc1 + chloromethane (CCl) -> methane (C) + O=C1CCC1c1ccc(C(F)(F)F)c(Cl)c1: ΔH -9.1 kJ/mol
  broken: H-C in O=C1CCC1c1ccc(C(F)(F)F)cc1 476.9, C-Cl in chloromethane (CCl) 349.7
  formed: H-C in methane (C) 438.0, C-Cl in O=C1CCC1c1ccc(C(F)(F)F)c(Cl)c1 397.7